Vibrations (calculated, gas phase, harmonic):

**CC(=O)N[C@@H](N)C(=O)NC[S@](C)=O, C6H13N3O3S**

Harmonic vibrations (cm^-1): 27, 32, 45, 52, 85, 101, 110, 149, 205, 224, 245, 280, 288, 325, 343, 363, 384, 463, 508, 538, 553, 586, 648, 656, 673, 699, 714, 772, 843, 912, 946, 952, 985, 1010, 1022, 1062, 1083, 1108, 1142, 1179, 1211, 1234, 1267, 1271, 1316, 1337, 1370, 1405, 1416, 1443, 1451, 1473, 1480, 1492, 1530, 1569, 1676, 1733, 1743, 3042, 3050, 3060, 3076, 3142, 3148, 3155, 3158, 3162, 3498, 3572, 3583, 3596
Zero-point energy: 131.5 kcal/mol
Entropy at 298.15 K (vibrations below 60 cm^-1 counted as 60): 521.8 J/(mol K)
Rotational constants (GHz): 1.647, 0.303, 0.290

**CC(=O)N[C@@H](N)C(=O)NC[SiH3], C5H13N3O2Si**

Harmonic vibrations (cm^-1): 12, 32, 47, 69, 90, 114, 134, 159, 212, 238, 300, 330, 354, 388, 488, 499, 515, 547, 578, 618, 649, 655, 699, 761, 783, 842, 926, 941, 951, 959, 969, 987, 1021, 1060, 1066, 1132, 1178, 1210, 1243, 1267, 1268, 1294, 1371, 1406, 1418, 1465, 1482, 1491, 1533, 1576, 1674, 1729, 1740, 2249, 2258, 2269, 3040, 3043, 3060, 3109, 3145, 3150, 3492, 3575, 3590, 3593
Zero-point energy: 120.1 kcal/mol
Entropy at 298.15 K (vibrations below 60 cm^-1 counted as 60): 492.3 J/(mol K)
Rotational constants (GHz): 2.584, 0.362, 0.338

**CC(=O)NCNC(=O)[C@@H](N)B(O)O, C5H12BN3O4**

Harmonic vibrations (cm^-1): 17, 30, 33, 60, 70, 91, 154, 169, 233, 258, 263, 286, 337, 391, 399, 420, 494, 520, 535, 570, 607, 614, 631, 680, 703, 766, 800, 842, 848, 894, 926, 1007, 1024, 1060, 1094, 1103, 1113, 1116, 1157, 1168, 1255, 1273, 1293, 1331, 1358, 1405, 1409, 1426, 1461, 1470, 1480, 1494, 1542, 1564, 1673, 1693, 1753, 2992, 3058, 3109, 3138, 3159, 3174, 3529, 3582, 3613, 3618, 3643, 3858
Zero-point energy: 127.0 kcal/mol
Entropy at 298.15 K (vibrations below 60 cm^-1 counted as 60): 506.1 J/(mol K)
Rotational constants (GHz): 1.148, 0.441, 0.419

**CC(=O)NCNC(=O)[C@@H](N)C(C)=O, C7H13N3O3**

Harmonic vibrations (cm^-1): 21, 30, 44, 47, 60, 73, 115, 149, 168, 230, 233, 266, 314, 334, 389, 408, 476, 498, 519, 580, 612, 628, 634, 666, 676, 788, 825, 850, 904, 929, 982, 1006, 1042, 1059, 1091, 1104, 1134, 1157, 1185, 1232, 1259, 1267, 1277, 1354, 1388, 1405, 1406, 1426, 1470, 1477, 1479, 1479, 1496, 1542, 1552, 1648, 1723, 1753, 1774, 3048, 3058, 3061, 3105, 3126, 3135, 3162, 3171, 3172, 3490, 3582, 3614, 3642
Zero-point energy: 134.4 kcal/mol
Entropy at 298.15 K (vibrations below 60 cm^-1 counted as 60): 518.8 J/(mol K)
Rotational constants (GHz): 1.776, 0.367, 0.341

**CC(=O)NCNC(=O)[C@@H](N)C(C)C, C8H17N3O2**

Harmonic vibrations (cm^-1): 27, 42, 46, 68, 70, 84, 148, 186, 209, 231, 254, 259, 269, 278, 337, 346, 410, 434, 469, 496, 529, 560, 609, 634, 656, 721, 767, 823, 844, 905, 917, 932, 965, 981, 1006, 1060, 1081, 1097, 1101, 1118, 1137, 1156, 1207, 1222, 1275, 1283, 1327, 1340, 1353, 1374, 1403, 1404, 1409, 1425, 1429, 1468, 1479, 1494, 1495, 1497, 1509, 1518, 1540, 1548, 1658, 1729, 1749, 3002, 3018, 3034, 3039, 3056, 3106, 3110, 3111, 3126, 3131, 3135, 3157, 3172, 3506, 3592, 3604, 3640
Zero-point energy: 164.3 kcal/mol
Entropy at 298.15 K (vibrations below 60 cm^-1 counted as 60): 520.1 J/(mol K)
Rotational constants (GHz): 1.118, 0.528, 0.480

**CC(=O)NCNC(=O)[C@@H](N)[C@@H]1CO1, C7H13N3O3**

Harmonic vibrations (cm^-1): 10, 23, 30, 59, 77, 106, 125, 167, 211, 250, 280, 302, 342, 359, 386, 427, 496, 520, 549, 589, 614, 646, 702, 767, 835, 852, 872, 896, 917, 972, 1009, 1058, 1062, 1093, 1104, 1132, 1152, 1158, 1164, 1180, 1237, 1268, 1275, 1282, 1300, 1352, 1390, 1405, 1428, 1455, 1470, 1482, 1494, 1532, 1544, 1569, 1634, 1734, 1752, 2989, 3060, 3106, 3116, 3146, 3150, 3154, 3173, 3216, 3505, 3606, 3613, 3643
Zero-point energy: 135.2 kcal/mol
Entropy at 298.15 K (vibrations below 60 cm^-1 counted as 60): 503.1 J/(mol K)
Rotational constants (GHz): 1.193, 0.468, 0.400